Distorted molecules: calculated forces (eV/Å, ±0.009) and positions (Å); atoms in the order of the SMILES, hydrogens last

**C#CC/C=C\CO[C@@H](C=C)C(F)(F)F**

Energy above the relaxed shape: 0.160 eV

25
forces, positions
C -0.034 -0.025 -0.015 3.089 0.735 -1.393
C 0.017 0.021 0.008 2.183 0.083 -1.848
C 0.027 -0.012 -0.036 1.047 -0.681 -2.368
C -0.013 0.015 -0.005 -0.208 0.153 -2.358
C 0.121 -0.082 0.000 -1.275 -0.028 -1.576
C 1.665 -1.630 -0.070 -1.438 -1.085 -0.531
O 0.028 -0.095 -0.102 -1.440 -0.516 0.782
C 0.030 0.009 -0.034 -0.222 0.055 1.181
C 0.026 0.001 0.010 -0.456 1.281 2.012
C -0.049 0.030 0.011 -1.657 1.807 2.223
C -0.027 -0.026 -0.027 0.586 -0.973 1.967
F 0.015 0.007 0.009 1.760 -0.455 2.348
F 0.022 0.010 0.047 0.856 -2.052 1.216
F 0.008 0.002 -0.004 -0.047 -1.396 3.056
H 0.013 0.009 0.008 3.898 1.297 -0.997
H 0.008 0.010 -0.009 0.931 -1.588 -1.778
H -0.003 0.011 0.017 1.269 -0.993 -3.391
H -0.003 -0.008 0.009 -0.205 0.992 -3.044
H -0.021 -0.001 0.008 -2.093 0.677 -1.655
H -1.891 1.855 0.159 -0.603 -1.939 -0.613
H 0.055 -0.073 0.007 -2.413 -1.558 -0.619
H -0.011 -0.005 0.018 0.399 0.322 0.318
H 0.000 0.000 -0.002 0.432 1.734 2.435
H 0.008 -0.001 0.004 -2.544 1.353 1.807
H 0.010 -0.019 -0.012 -1.770 2.700 2.821

**C[S@@](=O)[C@](C)(N)C#N**

Energy above the relaxed shape: 4.578 eV

16
forces, positions
C -4.308 -3.359 1.775 -1.373 1.361 -0.513
S -6.624 2.641 -5.114 -1.241 -0.515 0.156
O 0.813 0.293 1.999 -1.542 -1.268 -1.141
C 2.614 2.065 -0.361 0.376 -0.433 0.418
C 0.499 -0.808 -6.628 1.302 0.126 -0.535
N -1.989 -9.837 0.536 0.746 -1.691 0.706
C 3.367 8.535 10.207 0.524 0.280 1.599
N -2.874 -5.967 -6.781 0.881 1.076 2.542
H 0.332 -0.623 0.000 -2.433 1.580 -0.721
H 2.358 -0.037 -3.274 -0.838 1.545 -1.331
H 1.245 2.201 2.953 -1.136 1.983 0.235
H -0.697 0.487 0.918 1.335 1.133 -0.926
H 0.321 1.010 1.723 1.039 -0.460 -1.545
H 0.927 -0.418 1.092 2.312 -0.176 -0.454
H 1.605 3.252 3.034 0.324 -2.486 -0.203
H 2.411 0.563 -2.078 0.018 -2.028 1.515